Relaxed molecules: calculated positions (Å); atoms in the order of the SMILES, hydrogens last

# CC(=O)O[C@H](CCCO)c1ccc([N+](=O)[O-])cc1

atom x y z
C1 -1.14 -1.58 -3.38
C2 -0.63 -1.70 -1.98
O3 -0.27 -2.73 -1.46
O4 -0.65 -0.51 -1.36
C5 -0.15 -0.44 -0.01
C6 -1.34 -0.38 0.96
C7 -2.21 -1.63 0.99
C8 -1.63 -2.77 1.81
O9 -0.33 -3.17 1.42
C10 0.70 0.80 0.11
C11 1.72 0.82 1.05
C12 2.50 1.96 1.23
C13 2.22 3.07 0.45
N14 3.03 4.28 0.64
O15 2.78 5.24 -0.07
O16 3.91 4.25 1.49
C17 1.21 3.08 -0.49
C18 0.44 1.94 -0.66
H19 -0.98 -2.52 -3.90
H20 -2.21 -1.36 -3.35
H21 -0.64 -0.77 -3.90
H22 0.45 -1.32 0.19
H23 -0.94 -0.18 1.95
H24 -1.93 0.50 0.68
H25 -3.18 -1.37 1.42
H26 -2.42 -1.97 -0.03
H27 -2.32 -3.62 1.78
H28 -1.55 -2.46 2.85
H29 -0.33 -3.31 0.46
H30 1.93 -0.07 1.64
H31 3.30 1.99 1.95
H32 1.03 3.97 -1.08
H33 -0.35 1.92 -1.39

Bonds of each atom but hydrogen, with their lengths:
C1: C2 1.49, H19 1.09, H20 1.09, H21 1.08
C2: C1 1.49, O3 1.21, O4 1.34
O3: C2 1.21
O4: C2 1.34, C5 1.44
C5: O4 1.44, C6 1.54, C10 1.51, H22 1.08
C6: C5 1.54, C7 1.52, H23 1.09, H24 1.10
C7: C6 1.52, C8 1.52, H25 1.09, H26 1.10
C8: C7 1.52, O9 1.41, H27 1.10, H28 1.09
O9: C8 1.41, H29 0.97
C10: C5 1.51, C11 1.39, C18 1.40
C11: C10 1.39, C12 1.39, H30 1.09
C12: C11 1.39, C13 1.39, H31 1.08
C13: C12 1.39, N14 1.47, C17 1.38
N14: C13 1.47, O15 1.22, O16 1.22
O15: N14 1.22
O16: N14 1.22
C17: C13 1.38, C18 1.39, H32 1.08
C18: C10 1.40, C17 1.39, H33 1.08

Double bonds: C2=O3, N14=O15
Aromatic bonds: C10:C11, C10:C18, C11:C12, C12:C13, C13:C17, C17:C18

C5 [C@H]: H22, C6, C10 anticlockwise seen from O4

# O=C[C@H]1N[C@H]1C(=O)O

atom x y z
O1 0.04 -0.76 -2.80
C2 -0.16 -0.77 -1.61
C3 -0.78 0.38 -0.91
N4 -1.60 0.15 0.28
C5 -0.31 0.78 0.46
C6 0.76 -0.02 1.13
O7 0.70 -1.21 1.33
O8 1.79 0.75 1.50
H9 0.09 -1.65 -0.99
H10 -1.11 1.18 -1.56
H11 -1.52 -0.82 0.56
H12 -0.31 1.83 0.70
H13 2.43 0.16 1.92

Bonds of each atom but hydrogen, with their lengths:
O1: C2 1.21
C2: O1 1.21, C3 1.48, H9 1.11
C3: C2 1.48, N4 1.46, C5 1.50, H10 1.08
N4: C3 1.46, C5 1.45, H11 1.01
C5: C3 1.50, N4 1.45, C6 1.49, H12 1.08
C6: C5 1.49, O7 1.21, O8 1.34
O7: C6 1.21
O8: C6 1.34, H13 0.97

Double bonds: O1=C2, C6=O7